# Electron affinities of radicals, computed (gas phase, 298.15 K, ±0.02 eV)

| radical | anion | electron affinity (eV) |
| --- | --- | --- |
| C=C[CH]C(=O)N(C)CO | C=C[CH-]C(=O)N(C)CO | 1.973 |
| C=CCC(=O)N(C)C[O] | C=CCC(=O)N(C)C[O-] | 2.734 |